Isomers, computed (gas phase, 298.15 K, from a machine-learned potential, ±0.3 kcal/mol)

**C12H13NOS**

| isomer | enthalpy above the lowest of these (kcal/mol) |
| --- | --- |
| C=C[C@H](C=O)S/C=C/c1ccc(N)cc1 | 0.0 |
| C=C[C@H](C=O)S/C=C\c1ccc(N)cc1 | 0.8 |

**C5H11N3O**

| isomer | enthalpy above the lowest of these (kcal/mol) |
| --- | --- |
| NCC/N=C/CC(N)=O | 0.0 |
| NCC/C=N/CC(N)=O | 1.9 |
| CC(=O)NC/C=N/CN | 3.0 |
| CC(=O)NC/N=C/CN | 6.3 |
| CN(C)/C=N/C(=O)CN | 7.4 |

**C15H23NO3S**

| isomer | enthalpy above the lowest of these (kcal/mol) |
| --- | --- |
| C#CN1CC[C@H]2C[C@]21S(=O)(=O)[C@@H]1CC[C@@H](COC)CC1 | 0.0 |
| C#CN1CC[C@H]2C[C@]21S(=O)(=O)[C@@H]1CC[C@H](COC)CC1 | 0.7 |